## Conformers (calculated, gas phase, atoms numbered as in the SMILES, hydrogens last, ±0.4 kJ/mol)

### CC(C)(C)c1cnnnc1C(=O)O[C@@H]1NC[C@H]2CCC[C@H]21

| conformer | shape | energy above the lowest (kJ/mol) |
| --- | --- | --- |
| 1 | C1-C2-C5-C6 134°; N9-C10-C11-O12 108°; C10-C11-O13-C14 174°; C11-O13-C14-N15 -68° | 0.00 |
| 2 | C1-C2-C5-C6 105°; N9-C10-C11-O12 -111°; C10-C11-O13-C14 -175°; C11-O13-C14-N15 -72° | 1.84 |
| 3 | C1-C2-C5-C6 13°; N9-C10-C11-O12 110°; C10-C11-O13-C14 171°; C11-O13-C14-N15 -163° | 4.87 |
| 4 | C1-C2-C5-C6 105°; N9-C10-C11-O12 -110°; C10-C11-O13-C14 -177°; C11-O13-C14-N15 -166° | 4.93 |
| 5 | C1-C2-C5-C6 132°; N9-C10-C11-O12 112°; C10-C11-O13-C14 171°; C11-O13-C14-N15 -159° | 5.10 |

### CC(C)(C)c1cnnnc1C(=O)Oc1cc(Br)nc(O)n1

| conformer | shape | energy above the lowest (kJ/mol) |
| --- | --- | --- |
| 1 | C1-C2-C5-C6 15°; N9-C10-C11-O12 124°; C10-C11-O13-C14 -27°; C11-O13-C14-C15 149°; N18-C19-O20-H33 -1° | 0.00 |
| 2 | C1-C2-C5-C6 175°; N9-C10-C11-O12 114°; C10-C11-O13-C14 -24°; C11-O13-C14-C15 145°; N18-C19-O20-H33 0° | 3.31 |
| 3 | C1-C2-C5-C6 133°; N9-C10-C11-O12 109°; C10-C11-O13-C14 -177°; C11-O13-C14-C15 -111°; N18-C19-O20-H33 0° | 3.37 |
| 4 | C1-C2-C5-C6 -133°; N9-C10-C11-O12 -110°; C10-C11-O13-C14 -174°; C11-O13-C14-C15 60°; N18-C19-O20-H33 179° | 8.15 |

### CC(C)(C)c1coc(C[C@@H](Cc2nn[nH]n2)C(C)(C)C)n1

| conformer | shape | energy above the lowest (kJ/mol) |
| --- | --- | --- |
| 1 | C1-C2-C5-C6 116°; O7-C8-C9-C10 52°; C8-C9-C10-C11 84°; C9-C10-C11-C12 -51°; C10-C11-C12-N13 -65° | 0.00 |
| 2 | C1-C2-C5-C6 120°; O7-C8-C9-C10 -166°; C8-C9-C10-C11 66°; C9-C10-C11-C12 65°; C10-C11-C12-N13 107° | 5.91 |
| 3 | C1-C2-C5-C6 0°; O7-C8-C9-C10 78°; C8-C9-C10-C11 71°; C9-C10-C11-C12 -149°; C10-C11-C12-N13 46° | 6.66 |
| 4 | C1-C2-C5-C6 120°; O7-C8-C9-C10 -49°; C8-C9-C10-C11 155°; C9-C10-C11-C12 -71°; C10-C11-C12-N13 99° | 7.62 |

### CC(C)(C)c1cocc1CCO

| conformer | shape | energy above the lowest (kJ/mol) |
| --- | --- | --- |
| 1 | C1-C2-C5-C6 112°; C8-C9-C10-C11 82°; C9-C10-C11-O12 -62°; C10-C11-O12-H28 59° | 0.00 |
| 2 | C1-C2-C5-C6 -1°; C8-C9-C10-C11 62°; C9-C10-C11-O12 60°; C10-C11-O12-H28 -58° | 3.62 |